## Tautomers (calculated, gas phase, 298.15 K, machine-learned potential, ±0.4 kcal/mol)

{"tautomer_a": "CC=C(O)NC", "tautomer_b": "CCC(=O)NC", "delta_h_a_to_b_kcal_per_mol": -24.6, "delta_g_a_to_b_kcal_per_mol": -25.7, "b_at_equilibrium": ">99"}
{"tautomer_a": "CCC(O)=NC", "tautomer_b": "CCC(=O)NC", "delta_h_a_to_b_kcal_per_mol": -13.5, "delta_g_a_to_b_kcal_per_mol": -13.8, "b_at_equilibrium": ">99"}
{"tautomer_a": "CC=C(O)NCBr", "tautomer_b": "CCC(=O)NCBr", "delta_h_a_to_b_kcal_per_mol": -22.5, "delta_g_a_to_b_kcal_per_mol": -22.3, "b_at_equilibrium": ">99"}
{"tautomer_a": "CCC(O)=NCBr", "tautomer_b": "CCC(=O)NCBr", "delta_h_a_to_b_kcal_per_mol": -13.1, "delta_g_a_to_b_kcal_per_mol": -13.4, "b_at_equilibrium": ">99"}
{"tautomer_a": "CCC(=O)NC=C(O)O", "tautomer_b": "CCC(=O)NCC(=O)O", "delta_h_a_to_b_kcal_per_mol": -19.5, "delta_g_a_to_b_kcal_per_mol": -20.8, "b_at_equilibrium": ">99"}
{"tautomer_a": "CC=C(O)NC=C(O)O", "tautomer_b": "CCC(=O)NCC(=O)O", "delta_h_a_to_b_kcal_per_mol": -51.5, "delta_g_a_to_b_kcal_per_mol": -51.3, "b_at_equilibrium": ">99"}
{"tautomer_a": "CC=C(O)NCC(=O)O", "tautomer_b": "CCC(=O)NCC(=O)O", "delta_h_a_to_b_kcal_per_mol": -25.4, "delta_g_a_to_b_kcal_per_mol": -25.1, "b_at_equilibrium": ">99"}
{"tautomer_a": "CCC(O)=NCC(=O)O", "tautomer_b": "CCC(=O)NCC(=O)O", "delta_h_a_to_b_kcal_per_mol": -14.1, "delta_g_a_to_b_kcal_per_mol": -15.2, "b_at_equilibrium": ">99"}
{"tautomer_a": "CC=C(O)NCC(C)=O", "tautomer_b": "CCC(=O)NCC(C)=O", "delta_h_a_to_b_kcal_per_mol": -25.6, "delta_g_a_to_b_kcal_per_mol": -25.5, "b_at_equilibrium": ">99"}
{"tautomer_a": "CCC(O)=NCC(C)=O", "tautomer_b": "CCC(=O)NCC(C)=O", "delta_h_a_to_b_kcal_per_mol": -14.1, "delta_g_a_to_b_kcal_per_mol": -15.6, "b_at_equilibrium": ">99"}
{"tautomer_a": "CCC(=O)NC=C(C)O", "tautomer_b": "CCC(=O)NCC(C)=O", "delta_h_a_to_b_kcal_per_mol": -6.9, "delta_g_a_to_b_kcal_per_mol": -8.7, "b_at_equilibrium": ">99"}
{"tautomer_a": "CC=C(O)NC=C(C)O", "tautomer_b": "CCC(=O)NCC(C)=O", "delta_h_a_to_b_kcal_per_mol": -32.7, "delta_g_a_to_b_kcal_per_mol": -33.3, "b_at_equilibrium": ">99"}
{"tautomer_a": "CCC(=O)NCC(=N)O", "tautomer_b": "CCC(=O)NCC(N)=O", "delta_h_a_to_b_kcal_per_mol": -11.5, "delta_g_a_to_b_kcal_per_mol": -12.1, "b_at_equilibrium": ">99"}
{"tautomer_a": "CCC(O)=NC=C(N)O", "tautomer_b": "CCC(=O)NCC(N)=O", "delta_h_a_to_b_kcal_per_mol": -30.9, "delta_g_a_to_b_kcal_per_mol": -30.9, "b_at_equilibrium": ">99"}
{"tautomer_a": "CC=C(O)NC=C(N)O", "tautomer_b": "CCC(=O)NCC(N)=O", "delta_h_a_to_b_kcal_per_mol": -46.1, "delta_g_a_to_b_kcal_per_mol": -45.4, "b_at_equilibrium": ">99"}
{"tautomer_a": "CC=C(O)NCC(N)=O", "tautomer_b": "CCC(=O)NCC(N)=O", "delta_h_a_to_b_kcal_per_mol": -25.1, "delta_g_a_to_b_kcal_per_mol": -24.4, "b_at_equilibrium": ">99"}
{"tautomer_a": "CC=C(O)NCC1CC1", "tautomer_b": "CCC(=O)NCC1CC1", "delta_h_a_to_b_kcal_per_mol": -24.7, "delta_g_a_to_b_kcal_per_mol": -24.9, "b_at_equilibrium": ">99"}
{"tautomer_a": "CCC(O)=NCC1CC1", "tautomer_b": "CCC(=O)NCC1CC1", "delta_h_a_to_b_kcal_per_mol": -13.9, "delta_g_a_to_b_kcal_per_mol": -14.2, "b_at_equilibrium": ">99"}